## Molecules in contact (computed, gas phase, best geometry found, against the relaxed molecules far apart, from a machine-learned potential, ±0.1 kcal/mol)

pair: energy gained on contact (kcal/mol)
ammonia, N with benzene, c1ccccc1: 2.3
C=COCC with methanol, CO: 3.7
C=C(C)CC[SiH3] with dimethyl ether, COC: 3.8
C#CCCN with dimethylamine, CNC: 4.2
O=C(O)OC[SiH3] with benzene, c1ccccc1: 4.7
C#CCBCF with hydrogen fluoride, F: 5.9
CC(N)=C=O with ethanol, CCO: 6.0
CC(N)(N)O with ethylene oxide, C1CO1: 7.3
water, O with hydroxylamine, NO: 8.0
C#CC(N)=O with water, O: 9.8
N=C(O)CS with dimethyl ether, COC: 9.8
O=C(O)CF with methanol, CO: 11.3

16
N and c1ccccc1, energy gained on contact 2.3 kcal/mol
N 0.820 -2.414 -0.903
H 0.675 -1.545 -0.403
H 1.703 -2.325 -1.388
H 0.104 -2.453 -1.617
C -1.157 0.917 -0.700
C -1.545 0.163 0.402
C -0.664 -0.026 1.462
C 0.606 0.540 1.419
C 0.995 1.294 0.316
C 0.114 1.482 -0.744
H -1.842 1.064 -1.523
H -2.532 -0.278 0.436
H -0.964 -0.615 2.317
H 1.291 0.393 2.242
H 1.982 1.734 0.283
H 0.415 2.068 -1.600

19
C=COCC and CO, energy gained on contact 3.7 kcal/mol
C -2.108 0.431 -1.320
C -1.069 -0.395 -1.393
O -0.416 -0.833 -0.281
C 0.785 -1.567 -0.553
C 1.367 -2.008 0.765
H -2.603 0.738 -2.226
H -2.474 0.794 -0.370
H -0.689 -0.773 -2.335
H 1.480 -0.920 -1.092
H 0.538 -2.422 -1.186
H 0.656 -2.631 1.305
H 2.273 -2.587 0.589
H 1.619 -1.146 1.379
C 0.052 2.571 1.184
O 0.756 1.345 1.184
H 0.712 3.324 1.607
H -0.226 2.880 0.174
H -0.851 2.522 1.797
H 0.198 0.677 0.772